Calculated positions (Å), a relaxed molecule. Atoms in the order of the SMILES, hydrogens last

N#CNC(=O)NCc1ccccc1

N1: at (0.434, -1.472, -4.229)
C2: at (-0.214, -1.921, -3.377)
N3: at (-0.898, -2.395, -2.335)
C4: at (-0.547, -2.163, -0.988)
O5: at (-1.246, -2.616, -0.108)
N6: at (0.589, -1.456, -0.821)
C7: at (1.004, -1.032, 0.509)
C8: at (0.478, 0.331, 0.879)
C9: at (1.311, 1.446, 0.841)
C10: at (0.815, 2.708, 1.154)
C11: at (-0.519, 2.861, 1.507)
C12: at (-1.357, 1.750, 1.548)
C13: at (-0.862, 0.489, 1.238)
H14: at (-1.748, -2.914, -2.478)
H15: at (1.006, -1.008, -1.619)
H16: at (2.092, -1.037, 0.536)
H17: at (0.640, -1.786, 1.203)
H18: at (2.351, 1.327, 0.569)
H19: at (1.472, 3.567, 1.123)
H20: at (-0.906, 3.840, 1.751)
H21: at (-2.393, 1.865, 1.830)
H22: at (-1.507, -0.378, 1.270)